Enthalpies of isomers of C11H14O2 (calculated, gas phase, 298.15 K, ±0.6 kcal/mol)

isomer                      enthalpy above the lowest of these (kcal/mol)
Cc1coc(C(C)(C)C#CCO)c1      63.0
CO[C@@H]1C[C@H]1OCc1ccccc1  55.3
COc1ccc([C@@H]2CCCO2)cc1    26.9
COCC(=O)Cc1ccc(C)cc1        21.5
CC[C@@H](C(=O)OC)c1ccccc1   1.1
COC(=O)[C@@H](C)Cc1ccccc1   0.0